Tautomers, calculated (gas phase, 298.15 K, from a machine-learned potential, ±0.4 kcal/mol)

| tautomer A | tautomer B | ΔH (A to B) (kcal/mol) | ΔG (A to B) (kcal/mol) |
| --- | --- | --- | --- |
| COCC(=O)NCS | COC=C(O)NCS | 25.4 | 25.8 |
| COCC(=O)NCS | COCC(O)=NCS | 15.2 | 15.9 |
| COCC(=O)NCSC | COC=C(O)NCSC | 26.3 | 26.3 |
| COCC(=O)NCSC | COCC(O)=NCSC | 15.6 | 16.1 |